Enthalpies of isomers, computed (isolated molecules, 298.15 K)

**C8H11N3O4 (±0.03 eV)**

isomer: enthalpy above the lowest of these (eV)
Nc1onc(NC(=O)CC=O)c1CCO: 0.000
O=C(N[C@@H]1COCCCO1)c1nnco1: 0.231

**C17H21NO2S4 (±0.015 eV)**

CC[C@@H]1C[C@H](S(=O)(=O)Nc2cccs2)[C@@H](CSc2ccccc2)S1: 0.000
CC[C@@H]1C[C@@H](S(=O)(=O)Nc2cccs2)[C@@H](CSc2ccccc2)S1: 0.086
CC[C@@H]1C[C@@H](S(=O)(=O)Nc2cccs2)[C@H](CSc2ccccc2)S1: 0.094
CC[C@@H]1C[C@H](S(=O)(=O)Nc2cccs2)[C@H](CSc2ccccc2)S1: 0.116

**C7H9ClO3 (±0.009 eV)**

C=CO[C@@H](/C=C/Cl)OC(C)=O: 0.000
C=CO[C@@H](/C=C\Cl)OC(C)=O: 0.033

**C10H18FNOS2 (±0.011 eV)**

CCO[C@@]1(CN)CS[C@@]2(S)CCC[C@@]12F: 0.000
CCO[C@@]1(CN)CS[C@]2(S)CCC[C@]12F: 0.106
CCO[C@@]1(CN)CS[C@]2(S)CCC[C@@]12F: 0.451
CCO[C@@]1(CN)CS[C@@]2(S)CCC[C@]12F: 0.548

**C3H10N2O3S (±0.018 eV)**

NCS(=O)(=O)NCCO: 0.000
NCCNS(=O)(=O)CO: 0.031
COCS(=O)(=O)NCN: 0.492

**C8H13NO2 (±0.009 eV)**

O=[N+]([O-])[C@@H]1CC[C@@H](C2CC2)C1: 0.000
O=[N+]([O-])[C@@H]1CC[C@H](C2CC2)C1: 0.006

**C10H16F3NO2S (±0.012 eV)**

O=S(=O)(NC(F)(F)F)[C@@H]1CC[C@@H]2CCCC[C@H]21: 0.000
O=S(=O)(NC(F)(F)F)[C@@H]1CC[C@H]2CCCC[C@H]21: 0.019
O=S(=O)(NC(F)(F)F)[C@@H]1CC[C@H]2CCCC[C@@H]21: 0.069
O=S(=O)(NC(F)(F)F)[C@@H]1CC[C@@H]2CCCC[C@@H]21: 0.101

**C9H16F2 (±0.009 eV)**

CC(C)[C@@H]1CC[C@@H](C(F)F)C1: 0.000
CC(C)[C@@H]1CC[C@H](C(F)F)C1: 0.007